Geometry and vibrations (computed, isolated molecules, Å, at the energy minimum)

**c1ccc(Oc2ncco2)nc1, C8H6N2O2**

Harmonic vibrations (cm^-1): 34, 67, 89, 203, 292, 354, 419, 463, 532, 607, 620, 626, 713, 747, 750, 790, 815, 871, 880, 885, 927, 982, 983, 1009, 1010, 1062, 1106, 1121, 1138, 1160, 1175, 1273, 1286, 1308, 1331, 1401, 1470, 1507, 1572, 1624, 1641, 1659, 3188, 3199, 3220, 3228, 3278, 3310
Zero-point energy: 82.8 kcal/mol
Entropy at 298.15 K (vibrations below 60 cm^-1 counted as 60): 396.3 J/(mol K)
Rotational constants (GHz): 2.951, 0.579, 0.535

18
C8H6N2O2
C -0.13 -0.26 0.84
H -0.98 -1.39 -4.19
N -1.07 -1.44 -2.04
O -0.17 -1.44 0.14
O 1.13 -1.20 -1.73
N -0.02 0.86 0.16
H -0.24 0.80 4.02
C -0.43 -1.35 -3.27
C -0.06 2.03 2.26
C 0.02 2.00 0.88
C -0.18 0.82 2.94
H 1.75 -1.09 -3.72
C -0.10 -1.34 -1.20
C 0.90 -1.20 -3.08
H -0.31 -1.33 2.69
C -0.21 -0.36 2.22
H 0.11 2.91 0.30
H -0.03 2.97 2.78

**c1ccc(Oc2nnsn2)cc1, C7H5N3OS**

Harmonic vibrations (cm^-1): 18, 48, 84, 237, 257, 340, 400, 417, 489, 546, 606, 621, 628, 686, 702, 750, 779, 829, 841, 877, 885, 926, 983, 1005, 1021, 1043, 1050, 1095, 1173, 1183, 1226, 1238, 1321, 1348, 1382, 1491, 1528, 1538, 1646, 1650, 3189, 3198, 3207, 3214, 3218
Zero-point energy: 72.8 kcal/mol
Entropy at 298.15 K (vibrations below 60 cm^-1 counted as 60): 405.0 J/(mol K)
Rotational constants (GHz): 2.496, 0.456, 0.425

17
C7H5N3OS
O -0.06 1.18 -1.15
N -1.05 1.20 -3.22
H 2.32 0.62 -0.34
C 1.55 0.32 0.36
C 1.87 -0.26 1.59
C -0.80 0.17 0.91
H 2.91 -0.42 1.85
C -0.74 0.51 -2.08
C 0.87 -0.63 2.47
C 0.22 0.52 0.05
S -1.87 -1.06 -3.39
H 1.12 -1.08 3.42
N -1.69 0.45 -4.05
H -1.25 -0.70 2.82
C -0.47 -0.41 2.13
N -1.11 -0.75 -1.99
H -1.83 0.34 0.64

**c1ccc(S[C@@H]2CC[C@@H]3COCS[C@@H]32)cc1, C13H16OS2**

Harmonic vibrations (cm^-1): 21, 42, 53, 104, 117, 137, 166, 207, 266, 284, 294, 309, 396, 411, 424, 438, 459, 508, 553, 593, 623, 680, 705, 716, 730, 740, 762, 813, 843, 859, 878, 923, 930, 936, 955, 983, 990, 1007, 1011, 1017, 1019, 1045, 1061, 1092, 1105, 1121, 1128, 1158, 1173, 1179, 1196, 1227, 1236, 1262, 1276, 1284, 1295, 1305, 1307, 1329, 1342, 1344, 1345, 1364, 1380, 1414, 1472, 1479, 1489, 1502, 1510, 1513, 1621, 1631, 2985, 2998, 3011, 3036, 3062, 3063, 3071, 3098, 3108, 3126, 3132, 3179, 3186, 3195, 3204, 3210
Zero-point energy: 166.9 kcal/mol
Entropy at 298.15 K (vibrations below 60 cm^-1 counted as 60): 500.5 J/(mol K)
Rotational constants (GHz): 0.798, 0.288, 0.256

32
C13H16OS2
H 1.33 0.35 2.74
H 5.13 -1.01 1.27
H 0.15 -0.86 -0.22
C 3.26 -0.42 2.14
C 4.10 0.42 0.04
H -3.45 0.68 -0.83
C -0.71 -0.19 -0.23
H -2.90 0.92 -2.49
H -2.10 2.40 -0.10
H 2.87 1.88 -0.95
H -1.84 -2.65 -1.21
C -0.33 1.25 -0.58
H -3.27 -1.88 -1.93
H -1.50 2.69 -1.72
H 3.36 -1.05 3.01
S -1.51 -0.23 1.41
H -1.58 -2.61 1.05
C -2.51 -1.79 -1.15
O -3.22 -1.83 0.08
C -2.34 -1.82 1.17
H -2.92 -2.01 2.07
C 4.25 -0.40 1.16
H -1.13 -0.64 -2.26
C -1.72 -0.51 -1.34
C 2.98 1.22 -0.09
H 0.33 1.20 -1.45
C 2.12 0.37 1.99
H 4.88 0.45 -0.71
C -1.66 1.92 -0.97
S 0.52 2.19 0.70
C -2.56 0.77 -1.46
C 1.97 1.19 0.88

**c1ccc(S[C@@H]2CC[C@@H]3COCS[C@H]32)cc1, C13H16OS2**

Harmonic vibrations (cm^-1): 29, 44, 56, 80, 91, 111, 137, 207, 282, 293, 301, 360, 376, 400, 412, 417, 436, 439, 517, 535, 623, 653, 701, 709, 714, 741, 764, 815, 863, 868, 912, 936, 943, 945, 976, 979, 996, 1011, 1016, 1016, 1045, 1069, 1092, 1101, 1108, 1120, 1142, 1151, 1172, 1173, 1197, 1210, 1246, 1255, 1283, 1290, 1300, 1304, 1319, 1331, 1336, 1345, 1351, 1352, 1393, 1412, 1472, 1491, 1501, 1510, 1513, 1516, 1620, 1631, 3007, 3020, 3028, 3039, 3052, 3054, 3069, 3093, 3102, 3124, 3134, 3180, 3184, 3193, 3200, 3208
Zero-point energy: 166.9 kcal/mol
Entropy at 298.15 K (vibrations below 60 cm^-1 counted as 60): 508.6 J/(mol K)
Rotational constants (GHz): 0.691, 0.303, 0.287

32
C13H16OS2
H -1.77 1.40 -1.45
C -2.15 0.39 -1.34
H 0.74 0.64 2.86
H -3.47 -3.23 -1.01
H 2.63 3.09 1.10
H -1.27 -2.80 -2.08
C 1.28 -0.28 -1.13
C 0.91 0.76 -0.09
H 2.24 0.00 -1.57
C -3.85 -1.15 -0.61
C 1.88 0.44 1.04
H 2.37 1.31 2.97
C 1.50 1.19 2.32
H 1.07 -1.40 1.84
H 0.48 -2.09 -0.27
C -3.37 0.15 -0.74
H 2.16 -2.23 -0.75
C -3.10 -2.22 -1.10
H 2.78 -1.51 1.44
C -1.38 -0.68 -1.82
H -3.96 0.98 -0.37
S 1.05 2.48 -0.64
C 1.55 3.14 1.00
S 0.19 -0.38 -2.59
C 1.43 -1.56 -0.30
H -0.11 0.59 0.26
C 1.82 -1.09 1.12
H 1.22 4.17 1.03
O 0.92 2.46 2.05
H -4.80 -1.34 -0.14
H 2.87 0.75 0.71
C -1.86 -1.98 -1.70

**c1ccc(S[C@@H]2CC[C@H]3COCS[C@@H]32)cc1, C13H16OS2**

Harmonic vibrations (cm^-1): 22, 34, 52, 60, 96, 133, 182, 214, 276, 298, 323, 348, 359, 387, 411, 429, 434, 487, 516, 614, 624, 666, 706, 712, 718, 732, 763, 771, 859, 861, 906, 924, 936, 941, 952, 974, 990, 1007, 1016, 1023, 1044, 1049, 1091, 1096, 1105, 1122, 1142, 1152, 1164, 1173, 1195, 1217, 1244, 1251, 1264, 1292, 1302, 1304, 1309, 1328, 1333, 1338, 1343, 1347, 1389, 1414, 1472, 1476, 1489, 1502, 1511, 1513, 1621, 1632, 2970, 2988, 2998, 3041, 3058, 3066, 3087, 3101, 3107, 3119, 3138, 3179, 3184, 3193, 3200, 3209
Zero-point energy: 166.7 kcal/mol
Entropy at 298.15 K (vibrations below 60 cm^-1 counted as 60): 506.2 J/(mol K)
Rotational constants (GHz): 1.173, 0.224, 0.206

32
C13H16OS2
C 1.28 2.48 -2.52
H -1.35 4.41 -2.53
C -0.68 -3.36 3.56
H -2.65 -1.36 1.65
H 1.41 -0.78 2.86
O 0.52 3.67 -2.40
S -0.56 0.59 1.29
C -0.56 -0.06 -0.42
H -1.08 2.91 -3.45
H 1.34 -2.91 4.12
H -0.73 0.68 -2.40
H -0.71 -4.29 4.11
H -1.46 -0.66 -0.54
H 2.66 0.20 -0.94
H 1.15 -1.31 0.12
H 1.16 2.01 -0.45
C 0.51 -1.38 2.87
C 0.72 -0.85 -0.76
C -1.80 -2.92 2.86
S -1.59 2.50 -1.14
H 1.87 -0.13 -2.48
C -0.86 3.44 -2.52
C 0.47 -2.58 3.57
H -2.71 -3.52 2.86
C -0.50 1.09 -1.41
C -0.61 -0.95 2.16
C -1.77 -1.72 2.17
H 0.47 -1.66 -1.45
C 0.97 1.51 -1.40
H 1.08 2.00 -3.49
C 1.69 0.16 -1.44
H 2.32 2.79 -2.50

**c1ccc(S[C@@H]2CNc3sncc32)cc1, C11H10N2S2**

Harmonic vibrations (cm^-1): 36, 55, 71, 106, 126, 217, 234, 284, 306, 362, 407, 416, 421, 500, 506, 553, 595, 620, 623, 645, 710, 713, 727, 735, 762, 825, 850, 864, 905, 941, 943, 994, 996, 1010, 1016, 1038, 1044, 1054, 1092, 1118, 1174, 1193, 1196, 1239, 1255, 1263, 1270, 1304, 1342, 1356, 1376, 1419, 1471, 1489, 1499, 1511, 1564, 1618, 1629, 3059, 3098, 3130, 3181, 3188, 3196, 3201, 3202, 3210, 3543
Zero-point energy: 119.5 kcal/mol
Entropy at 298.15 K (vibrations below 60 cm^-1 counted as 60): 465.6 J/(mol K)
Rotational constants (GHz): 0.753, 0.476, 0.389

25
C11H10N2S2
N -2.96 -1.85 -0.71
C -1.93 -1.83 -1.54
H 2.76 1.13 0.16
H -0.72 1.77 0.18
H -0.41 1.96 -2.66
C -0.06 1.42 -1.78
H 2.41 1.83 2.51
C 0.07 -0.09 -2.15
C -1.21 -0.62 -1.60
C 0.24 -0.77 2.40
C 0.44 -1.17 1.08
C 0.94 0.32 2.91
C 1.86 1.00 2.11
H -0.46 -1.30 3.02
H 0.88 1.86 -1.45
H -0.10 -2.01 0.68
H 0.79 0.63 3.94
C 1.33 -0.47 0.27
S -3.10 -0.37 0.05
C -1.74 0.30 -0.74
S 1.55 -0.91 -1.43
C 2.05 0.61 0.79
H -1.72 -2.74 -2.10
H 0.20 -0.22 -3.22
N -1.10 1.53 -0.72